Geometry, calculated (gas phase, Å, at the energy minimum)

46
C19H24BrNO
N 0.624 0.763 2.439
H -3.804 -3.391 3.901
C 2.566 0.354 -1.558
H 1.961 -2.304 -1.436
H 2.452 -1.519 1.083
H 1.070 2.429 -2.203
C 0.674 -0.143 1.317
O 0.387 2.797 -5.151
H -0.301 1.366 4.123
C -1.290 1.426 -1.750
H 0.544 -1.539 -2.156
H 3.449 -0.288 -1.644
C -1.005 0.504 -0.569
H 2.900 1.271 -1.062
C 1.177 2.587 -4.266
C -0.482 1.151 -3.018
H 1.813 -0.183 -3.523
H 0.452 -2.203 -0.531
C -1.242 -0.505 3.469
H -1.131 2.465 -1.443
H -1.278 -0.521 -0.835
H 2.963 1.129 -3.489
C -0.815 -1.804 3.757
C 2.071 -0.535 0.810
H 0.027 -1.017 1.431
C 1.098 -1.668 -1.227
C 1.569 -0.342 -0.646
C -0.258 0.607 3.344
H -1.664 0.791 0.257
C 0.940 1.728 -3.038
C -1.726 -2.839 3.913
H -0.447 0.076 -3.205
H 0.773 1.563 0.036
C 0.417 0.532 -0.047
C 2.096 0.712 -2.965
H 0.246 -1.991 3.860
C -3.089 -2.590 3.782
H 2.793 0.233 1.087
C -3.538 -1.307 3.497
H 2.189 3.036 -4.309
H -1.012 1.586 -3.865
Br -3.239 1.456 2.948
C -2.612 -0.282 3.350
H -1.376 -3.836 4.137
H -4.592 -1.098 3.388
H -2.351 1.342 -1.993

Structure: C[C@@]12CC[C@@H](C=O)CCC[C@H]1[C@H](/N=C\c1ccccc1Br)C2

22
C7H13NO
C 0.832 -0.274 -0.932
N 1.301 2.658 0.827
H -1.438 0.767 1.463
H 0.289 0.068 -1.820
H 0.929 -2.312 -1.631
C 0.599 -1.769 -0.743
C 0.350 0.525 0.282
O 1.334 4.008 0.433
H -2.403 -1.478 0.953
H -1.470 -1.788 -1.320
H -0.798 -1.616 1.649
H 0.031 2.476 -0.771
H -1.733 0.573 -0.258
C -1.121 0.215 0.577
H 0.951 0.243 1.151
C -0.867 -2.066 -0.450
H -1.013 -3.136 -0.293
H 1.929 4.395 1.078
C -1.347 -1.281 0.765
C 0.543 1.986 0.057
H 1.211 -2.124 0.091
H 1.889 -0.070 -1.107

Structure: O/N=C/C1CCCCC1

40
C15H17N5O2Si
H 3.683 3.107 2.146
C 4.350 -0.056 1.491
H 5.326 0.406 1.646
C 0.784 -2.664 -1.629
H 2.370 2.181 2.864
H 3.928 0.988 -1.589
C 0.277 0.600 0.881
C 3.796 1.807 -0.881
H -1.328 2.863 -0.229
H -5.989 -1.534 -0.895
H -3.319 -1.840 0.951
C -1.800 -2.128 -0.651
H -2.403 -3.794 -1.812
C -0.278 -3.434 -2.018
H 3.104 2.526 -1.322
H 4.477 -0.913 0.829
H 0.172 1.467 1.520
N -4.136 -1.808 -0.929
H 4.758 2.303 -0.747
H 2.056 3.254 1.496
N -4.459 2.285 -0.429
Si 3.150 1.152 0.738
C -1.572 -3.168 -1.522
C 1.546 0.217 0.376
O -5.325 -1.575 -0.202
C 2.773 2.549 1.919
H 3.992 -0.422 2.454
N -3.419 3.035 -0.646
C -0.824 -0.136 0.552
C 0.593 -1.572 -0.746
N -4.028 1.178 0.205
C -2.696 1.228 0.389
C -0.712 -1.289 -0.261
O -2.072 0.219 1.046
H 1.788 -2.852 -1.979
H -4.660 0.407 0.377
C -3.157 -1.914 -0.119
N 1.689 -0.833 -0.422
C -2.304 2.423 -0.155
H -0.131 -4.261 -2.698

Structure: C[Si](C)(C)c1cc(Oc2cnn[nH]2)c2c(/C=N/O)cccc2n1

27
C11H12O3S
O 0.677 -2.145 -0.722
C 1.748 0.904 -1.779
C 0.044 -0.836 -2.646
H 2.490 0.106 -1.772
H 1.352 0.981 -0.763
C 1.258 1.852 2.423
H 2.966 0.594 2.822
C -0.045 -1.324 -1.227
C -0.050 -0.034 1.524
C 1.205 -0.407 1.925
H -4.432 0.060 0.973
C 1.958 0.678 2.448
H 1.569 -1.418 1.824
C -1.080 -0.889 0.853
H 0.703 -1.509 -3.192
H -0.937 -0.818 -3.114
C -3.458 -0.137 0.551
H 2.201 1.848 -2.063
S -0.313 1.648 1.780
O -1.024 -0.671 -0.574
H -3.314 0.048 -0.503
H 1.581 2.823 2.759
C -2.472 -0.593 1.318
O 0.205 1.361 -3.541
H -2.631 -0.764 2.376
C 0.627 0.575 -2.727
H -0.828 -1.932 1.046

Structure: C=C[C@@H](OC(=O)CC(C)=O)c1cccs1

26
C12H13Cl
C 0.478 -1.233 1.532
H -1.824 1.831 1.284
C -0.798 -0.106 -1.284
H 3.145 0.632 0.369
H 1.537 1.240 0.793
H -0.416 -1.090 -1.510
C -1.587 1.536 0.271
H -1.483 -0.377 2.055
H -2.168 3.433 -0.567
C -1.782 2.443 -0.762
H 3.015 -1.439 -0.818
H -0.531 -2.517 0.042
C 2.152 -1.715 -0.228
Cl -1.717 3.179 -3.362
C -0.895 -0.656 1.191
H 0.682 -1.256 2.596
H -0.751 0.511 -3.346
C -1.093 0.250 0.033
H 2.555 0.528 2.034
C 2.266 0.451 0.984
C -1.474 2.061 -2.060
C 1.662 -0.891 0.701
C -0.982 0.793 -2.329
H -1.085 -2.796 1.750
H 1.707 -2.683 -0.414
C -0.615 -2.128 1.045

Structure: C=C(C)[C@@H]1C[C@@H]1c1ccc(Cl)cc1